Conformers of C/C=C\CC(C)=O (calculated, isolated molecules, atoms numbered as in the SMILES, hydrogens last, ±0.4 kJ/mol):

conformer: shape | ΔE (kJ/mol)
1: C2-C3-C4-C5 106°; C3-C4-C5-C6 -80° | 0.0
2: C2-C3-C4-C5 -111°; C3-C4-C5-C6 82° | 0.3
3: C2-C3-C4-C5 -80°; C3-C4-C5-C6 -71° | 0.7
4: C2-C3-C4-C5 134°; C3-C4-C5-C6 -179° | 2.3

17
C/C=C\CC(C)=O conformer 1, 0.0 kJ/mol
C -1.581 0.779 1.291
C -0.341 1.495 0.859
C 0.822 0.951 0.491
C 1.142 -0.515 0.405
C 1.201 -0.931 -1.056
C -0.123 -1.180 -1.730
O 2.256 -1.033 -1.642
H -1.454 -0.300 1.325
H -1.892 1.115 2.281
H -2.405 0.997 0.610
H -0.404 2.578 0.851
H 1.625 1.614 0.192
H 2.119 -0.712 0.842
H 0.392 -1.112 0.922
H 0.018 -1.301 -2.799
H -0.568 -2.086 -1.315
H -0.808 -0.358 -1.527

17
C/C=C\CC(C)=O conformer 2, 0.3 kJ/mol
C 1.045 -1.040 1.687
C 1.465 0.213 0.986
C 0.682 1.078 0.335
C -0.805 0.980 0.142
C -1.099 0.715 -1.325
C -0.989 -0.716 -1.783
O -1.385 1.615 -2.083
H 1.246 -0.966 2.756
H -0.011 -1.261 1.558
H 1.614 -1.893 1.316
H 2.525 0.439 1.025
H 1.146 1.941 -0.128
H -1.278 1.925 0.406
H -1.229 0.185 0.753
H -0.107 -1.189 -1.353
H -1.863 -1.265 -1.426
H -0.957 -0.760 -2.866

17
C/C=C\CC(C)=O conformer 3, 0.7 kJ/mol
C -2.316 0.304 0.265
C -1.191 0.608 1.203
C 0.080 0.836 0.862
C 0.604 0.821 -0.553
C 0.846 -0.606 -1.016
C 2.007 -1.330 -0.387
O 0.129 -1.131 -1.838
H -3.083 1.078 0.322
H -1.983 0.213 -0.766
H -2.794 -0.636 0.541
H -1.442 0.648 2.257
H 0.798 1.027 1.650
H 1.542 1.374 -0.599
H -0.101 1.276 -1.245
H 1.996 -2.376 -0.674
H 2.938 -0.869 -0.720
H 1.969 -1.236 0.698

17
C/C=C\CC(C)=O conformer 4, 2.3 kJ/mol
C -2.308 0.897 -1.005
C -2.117 -0.048 0.139
C -0.983 -0.636 0.526
C 0.361 -0.483 -0.108
C 1.477 -0.249 0.895
C 2.854 -0.056 0.312
O 1.279 -0.224 2.088
H -1.381 1.125 -1.525
H -2.740 1.836 -0.656
H -3.005 0.480 -1.733
H -3.010 -0.273 0.712
H -1.012 -1.288 1.390
H 0.630 -1.388 -0.666
H 0.390 0.327 -0.838
H 3.113 -0.899 -0.330
H 2.869 0.839 -0.310
H 3.583 0.041 1.110